Tautomeric equilibria, calculated (gas phase, 298.15 K, ±0.4 kcal/mol)

tautomer A	tautomer B	ΔH (A to B) (kcal/mol)	ΔG (A to B) (kcal/mol)
C=C(O)CCC(=O)NO	CC(=O)CCC(=O)NO	-12.7	-13.5
C=C(O)CC=C(O)NO	CC(=O)CCC(=O)NO	-35.2	-35.9
CC(=O)CCC(O)N=O	CC(=O)CCC(=O)NO	-26.6	-26.2
C=C(O)CCC(O)=NO	CC(=O)CCC(=O)NO	-20.3	-21.0
C=C(O)NC=C(O)NO	CC(=O)NCC(=O)NO	-47.5	-47.8
CC(=O)NC=C(O)NO	CC(=O)NCC(=O)NO	-20.2	-20.4
CC(O)=NCC(O)=NO	CC(=O)NCC(=O)NO	-17.5	-17.4
CC(O)=NC=C(O)NO	CC(=O)NCC(=O)NO	-31.1	-31.2
CC(O)N=O	CC(=O)NO	-24.8	-25.0
CC(O)=NO	CC(=O)NO	-1.2	-1.4
C=C(O)NO	CC(=O)NO	-23.8	-24.1
CC(C)C=C(O)NO	CC(C)CC(=O)NO	-23.3	-23.1
CC(C)CC(O)=NO	CC(C)CC(=O)NO	-1.6	-1.5
CC(C)CC(O)N=O	CC(C)CC(=O)NO	-25.3	-25.3
CCC(O)N=O	CCC(=O)NO	-24.5	-24.6
CCC(O)=NO	CCC(=O)NO	-1.4	-1.4
CC=C(O)NO	CCC(=O)NO	-22.2	-22.1
COC(O)=CC(O)N=O	COC(=O)CC(=O)NO	-53.2	-52.6
COC(O)=CC(=O)NO	COC(=O)CC(=O)NO	-11.6	-12.5
COC(=O)C=C(O)NO	COC(=O)CC(=O)NO	-8.7	-9.5
COC(=O)CC(O)=NO	COC(=O)CC(=O)NO	-4.0	-3.8
COCCC(O)=NO	COCCC(=O)NO	-3.6	-3.2
COCC=C(O)NO	COCCC(=O)NO	-21.4	-21.6
COCCC(O)N=O	COCCC(=O)NO	-25.6	-25.3
CP(C)C=C(O)NO	CP(C)CC(=O)NO	-18.1	-17.7
CP(C)CC(O)=NO	CP(C)CC(=O)NO	-2.5	-2.3
CP(C)CC(O)N=O	CP(C)CC(=O)NO	-25.9	-25.5